Length of the N:O bond by substituent, calculated (isolated molecules)

substituent: molecule, length of the N:O bond (Å)
ethyl: CCc1cc(NC(C)=O)on1, 1.410
methylsulfonyl: CC(=O)Nc1cc(S(C)(=O)=O)no1, 1.399
4-fluorophenyl: CC(=O)Nc1cc(-c2ccc(F)cc2)no1, 1.402
H: CC(=O)Nc1ccno1, 1.406
acetamido: CC(=O)Nc1cc(NC(C)=O)on1, 1.403
bromo: CC(=O)Nc1cc(Br)no1, 1.409
aminomethyl: CC(=O)Nc1cc(CN)no1, 1.409
acetyl: CC(=O)Nc1cc(C(C)=O)no1, 1.394
dimethylphosphino: CC(=O)Nc1cc(P(C)C)no1, 1.415
hydroxy: CC(=O)Nc1cc(O)no1, 1.410
isopropyl: CC(=O)Nc1cc(C(C)C)no1, 1.411
acetoxy: CC(=O)Nc1cc(OC(C)=O)no1, 1.401